**Computed bond dissociation enthalpies of NCCC(=O)NCC(F)(F)F (gas phase, 298.15 K, ±0.5 kcal/mol)**

bond	radicals formed	bond dissociation enthalpy (kcal/mol)
C-F	NCCC(=O)NC[C](F)F + [F]	128.0
N-H	NCCC(=O)[N]CC(F)(F)F + [H]	110.7
N-H	[NH]CCC(=O)NCC(F)(F)F + [H]	100.7
C-N	NCC[C]=O + [NH]CC(F)(F)F	99.7
C-N	[NH]C(=O)CCN + [CH2]C(F)(F)F	99.0
C-H	NC[CH]C(=O)NCC(F)(F)F + [H]	96.3
C-H	NCCC(=O)N[CH]C(F)(F)F + [H]	93.8
C-C	[CH2]NC(=O)CCN + F[C](F)F	93.0
C-H	N[CH]CC(=O)NCC(F)(F)F + [H]	92.8
C-C	[CH2]CN + O=[C]NCC(F)(F)F	92.7
C-N	[NH2] + [CH2]CC(=O)NCC(F)(F)F	88.8
C-C	[CH2]N + [CH2]C(=O)NCC(F)(F)F	82.5